## Electron affinities of radicals (computed, gas phase, 298.15 K, ±0.5 kcal/mol)

{"radical": "COC(C)(OC)C([NH])=O", "anion": "COC(C)(OC)C([NH-])=O", "electron_affinity_kcal_per_mol": 67.8}
{"radical": "[O]Cc1cc([N+](=O)[O-])no1", "anion": "O=[N+]([O-])c1cc(C[O-])on1", "electron_affinity_kcal_per_mol": 68.6}